# Geometry and vibrations, computed (isolated molecules, Å, at the energy minimum)

## C#C[C@@H]1CSc2ccccc2C1, C11H10S

22
C#C[C@@H]1CSc2ccccc2C1
C 2.99 -0.78 3.04
C 2.08 -0.35 2.37
C 0.96 0.13 1.56
C -0.36 -0.32 2.17
S -1.76 0.49 1.38
C -1.32 0.37 -0.32
C -2.32 0.72 -1.24
C -2.08 0.70 -2.60
C -0.82 0.33 -3.07
C 0.17 -0.00 -2.16
C -0.05 0.01 -0.78
C 1.09 -0.39 0.13
H 3.79 -1.15 3.62
H 0.98 1.23 1.55
H -0.46 -1.41 2.08
H -0.43 -0.05 3.22
H -3.30 0.99 -0.86
H -2.87 0.97 -3.29
H -0.61 0.32 -4.13
H 1.16 -0.28 -2.52
H 1.16 -1.48 0.17
H 2.02 -0.03 -0.30

Harmonic vibrations (cm^-1): 54, 108, 121, 154, 238, 282, 309, 354, 377, 438, 459, 486, 504, 526, 616, 649, 654, 688, 718, 757, 786, 842, 854, 879, 906, 959, 995, 996, 1045, 1057, 1098, 1116, 1153, 1155, 1177, 1217, 1256, 1270, 1276, 1314, 1333, 1353, 1392, 1470, 1476, 1490, 1517, 1614, 1642, 2172, 3028, 3046, 3061, 3089, 3124, 3168, 3178, 3195, 3209, 3465
Zero-point energy: 4.765 eV
Entropy at 298.15 K (vibrations below 60 cm^-1 counted as 60): 419.1 J/(mol K)
Rotational constants (GHz): 1.712, 0.577, 0.439

## C=C(C)[C@@H](CCc1ccccc1)OC(C)=O, C14H18O2

34
C=C(C)[C@@H](CCc1ccccc1)OC(C)=O
C -0.76 3.11 -2.27
C -1.21 1.97 -1.75
C -2.42 1.26 -2.28
C -0.50 1.33 -0.59
C -1.40 1.09 0.61
C -0.63 0.81 1.91
C 0.16 -0.47 1.92
C 1.55 -0.45 1.95
C 2.28 -1.64 1.98
C 1.62 -2.86 1.97
C 0.23 -2.89 1.93
C -0.49 -1.71 1.91
O -0.01 0.04 -1.02
C 1.31 -0.06 -1.28
C 1.65 -1.47 -1.68
O 2.09 0.85 -1.19
H -1.26 3.59 -3.10
H 0.13 3.59 -1.88
H -2.80 1.75 -3.18
H -2.18 0.22 -2.52
H -3.23 1.24 -1.55
H 0.36 1.94 -0.31
H -2.08 0.27 0.39
H -2.01 1.98 0.75
H -1.35 0.78 2.73
H 0.04 1.65 2.11
H 2.07 0.49 1.95
H 3.36 -1.61 2.00
H 2.18 -3.79 1.99
H -0.29 -3.84 1.93
H -1.58 -1.74 1.89
H 2.71 -1.53 -1.90
H 1.39 -2.14 -0.86
H 1.06 -1.75 -2.55

Harmonic vibrations (cm^-1): 15, 43, 49, 56, 65, 92, 100, 128, 141, 188, 206, 241, 272, 324, 341, 377, 411, 414, 475, 491, 539, 557, 575, 609, 628, 644, 710, 738, 758, 775, 832, 859, 868, 906, 930, 932, 968, 987, 987, 1003, 1008, 1019, 1036, 1049, 1054, 1066, 1072, 1072, 1093, 1117, 1172, 1200, 1206, 1234, 1258, 1276, 1314, 1331, 1338, 1359, 1364, 1385, 1400, 1410, 1417, 1462, 1477, 1478, 1486, 1486, 1490, 1494, 1505, 1533, 1631, 1653, 1707, 1794, 3032, 3036, 3039, 3060, 3076, 3085, 3099, 3101, 3133, 3137, 3143, 3165, 3175, 3177, 3185, 3194, 3205, 3234
Zero-point energy: 7.870 eV
Entropy at 298.15 K (vibrations below 60 cm^-1 counted as 60): 545.0 J/(mol K)
Rotational constants (GHz): 0.904, 0.380, 0.331

## N#Cc1ccc(CC(=O)O/N=C\CO)cc1, C11H10N2O3

26
N#Cc1ccc(CC(=O)O/N=C\CO)cc1
N 2.56 -0.58 -5.04
C 2.30 -0.59 -3.91
C 1.98 -0.60 -2.52
C 2.11 0.57 -1.76
C 1.78 0.56 -0.42
C 1.34 -0.61 0.20
C 0.99 -0.63 1.67
C -0.45 -1.04 1.86
O -0.82 -2.13 2.18
O -1.43 -0.11 1.60
N -0.93 1.18 1.28
C -1.90 1.94 0.95
C -3.35 1.54 0.88
O -3.86 1.13 2.14
C 1.21 -1.77 -0.57
C 1.52 -1.77 -1.91
H 2.46 1.47 -2.24
H 1.87 1.46 0.17
H 1.57 -1.40 2.18
H 1.18 0.34 2.11
H -1.60 2.94 0.69
H -3.46 0.75 0.13
H -3.95 2.39 0.58
H -3.40 0.31 2.37
H 0.85 -2.68 -0.10
H 1.42 -2.67 -2.50

Harmonic vibrations (cm^-1): 17, 30, 49, 67, 88, 114, 135, 151, 162, 215, 280, 304, 368, 405, 408, 450, 456, 488, 530, 548, 554, 576, 643, 656, 707, 723, 781, 833, 856, 857, 883, 899, 919, 956, 976, 982, 994, 1042, 1056, 1102, 1127, 1154, 1200, 1218, 1228, 1242, 1280, 1311, 1326, 1335, 1359, 1383, 1441, 1446, 1475, 1502, 1548, 1614, 1660, 1694, 1830, 2281, 3029, 3090, 3131, 3158, 3182, 3184, 3194, 3210, 3211, 3819
Zero-point energy: 5.339 eV
Entropy at 298.15 K (vibrations below 60 cm^-1 counted as 60): 516.8 J/(mol K)
Rotational constants (GHz): 0.945, 0.268, 0.237